Enthalpies of isomers (calculated, isolated molecules, 298.15 K)

C9H13NO2 (±0.9 kJ/mol):

isomer: enthalpy above the lowest of these (kJ/mol)
CC[C@H]1C(=O)NC(=O)[C@H]1C1CC1: 5.9
CC[C@H]1C(=O)NC(=O)[C@@H]1C1CC1: 0.0

C14H20ClN3OSi (±1.3 kJ/mol):

Cc1nnc(Cl)c([C@H]([C@@H]2CC[C@@H]2C#N)[Si](C)(C)C)c1O: 4.4
Cc1nnc(Cl)c([C@H]([C@H]2CC[C@@H]2C#N)[Si](C)(C)C)c1O: 7.8
Cc1nnc(Cl)c([C@H]([C@@H]2CC[C@H]2C#N)[Si](C)(C)C)c1O: 0.0
Cc1nnc(Cl)c([C@H]([C@H]2CC[C@H]2C#N)[Si](C)(C)C)c1O: 13.0

C11H7F2N5 (±1.2 kJ/mol):

C#Cc1cccnc1/C=N\c1nncn1C(F)F: 14.6
C#Cc1cccnc1/C=N/c1nncn1C(F)F: 0.0

C11H18O2 (±1 kJ/mol):

COC(=O)[C@H]1CCCC[C@H]1C1CC1: 8.8
COC(=O)[C@H]1CCCC[C@@H]1C1CC1: 0.0

C15H20N2O4S (±4 kJ/mol):

C=Cc1nsnc1[C@H](OC(C)(C)C)C(=O)[C@@H]1CO[C@H]2O[C@H]2C1: 216.8
CS[C@H]1[C@H](O)N(CN)[C@H](OC(=O)c2ccccc2)C[C@H]1C=O: 0.0
NC[C@H]1[C@H]2O[C@H](O)C[C@H]2[C@H]1Sc1cc(CCO)c(C=O)cn1: 129.7

C8H14FNO (±0.9 kJ/mol):

C=C[C@H]1C[C@@](F)(CO)C[C@H]1N: 0.0
C=C[C@H]1C[C@](F)(CO)C[C@H]1N: 10.2
C=C[C@H]1C[C@@](F)(CO)C[C@@H]1N: 3.7
C=C[C@H]1C[C@](F)(CO)C[C@@H]1N: 3.1

C16H21F2NO2 (±4 kJ/mol):

COc1ccc(C(=O)[C@H]2CCN[C@@H](CC(F)F)C2)cc1C: 2.8
OCc1cccc(CC[C@]2(C(F)F)CC[C@H](/C=N/O)C2)c1: 116.3
CC(=O)c1c(C(F)F)cnc2c1[C@H](C)[C@H](C)CC[C@@H](O)C2: 0.0

C15H11NO5 (±4 kJ/mol):

O=[N+]([O-])c1c(O)cccc1OCc1ccc2occc2c1: 396.9
COc1cc2ccccc2c(C#N)c1C(=O)OCC(=O)O: 50.1
COC(=O)c1cc(C(=O)O)cc(C(=O)c2cccnc2)c1: 0.0
CCc1cc(C(=O)O)ccc1C#Cc1oncc1C(=O)O: 214.7